## Vibrations (calculated, gas phase, harmonic)

### CC(=O)c1cc(CCO)ncn1, C8H10N2O2

Vibrational wavenumbers, cm⁻¹: 20, 45, 128, 132, 139, 165, 186, 265, 284, 378, 400, 450, 494, 515, 580, 601, 603, 670, 772, 791, 845, 884, 922, 961, 989, 990, 1017, 1047, 1078, 1106, 1110, 1196, 1216, 1222, 1243, 1294, 1342, 1350, 1396, 1401, 1429, 1456, 1465, 1469, 1473, 1500, 1517, 1585, 1638, 1764, 3006, 3039, 3058, 3091, 3104, 3129, 3173, 3194, 3218, 3743
Zero-point energy: 462 kJ/mol
Entropy at 298.15 K (vibrations below 60 cm^-1 counted as 60): 440.8 J/(mol K)
Rotational constants (GHz): 2.539, 0.482, 0.412

### N#Cc1cnoc1, C4H2N2O

Vibrational wavenumbers, cm⁻¹: 168, 173, 487, 531, 565, 607, 651, 869, 878, 902, 926, 1021, 1164, 1196, 1294, 1373, 1484, 1634, 2299, 3267, 3284
Zero-point energy: 148 kJ/mol
Entropy at 298.15 K (vibrations below 60 cm^-1 counted as 60): 312.1 J/(mol K)
Rotational constants (GHz): 9.633, 1.949, 1.621

### CC(=O)n1cc(C(=O)O)c(C)n1, C7H8N2O3

Vibrational wavenumbers, cm⁻¹: 61, 68, 107, 127, 131, 133, 200, 211, 296, 309, 339, 454, 481, 557, 577, 584, 636, 650, 674, 686, 766, 790, 889, 958, 1014, 1025, 1064, 1069, 1093, 1105, 1228, 1239, 1295, 1361, 1404, 1418, 1428, 1450, 1471, 1478, 1484, 1492, 1539, 1612, 1799, 1806, 3059, 3071, 3130, 3147, 3156, 3185, 3291, 3778
Zero-point energy: 397 kJ/mol
Entropy at 298.15 K (vibrations below 60 cm^-1 counted as 60): 447.3 J/(mol K)
Rotational constants (GHz): 1.842, 0.606, 0.458

### Cc1cc(C(F)F)cc2cc(OC(=O)[C@]34CCCC[C@@H]3S4)ccc12, C19H18F2O2S

Vibrational wavenumbers, cm⁻¹: 13, 23, 24, 42, 56, 86, 123, 134, 144, 165, 180, 199, 203, 236, 254, 271, 275, 303, 319, 338, 352, 395, 410, 423, 443, 460, 493, 497, 520, 549, 556, 559, 579, 596, 624, 653, 692, 710, 733, 751, 773, 781, 801, 819, 827, 846, 857, 891, 894, 898, 925, 934, 946, 967, 974, 979, 1002, 1016, 1043, 1064, 1082, 1093, 1104, 1119, 1125, 1131, 1143, 1162, 1170, 1182, 1212, 1231, 1235, 1260, 1266, 1276, 1299, 1316, 1334, 1338, 1358, 1359, 1370, 1387, 1393, 1413, 1423, 1428, 1444, 1466, 1475, 1490, 1494, 1497, 1504, 1512, 1515, 1554, 1636, 1662, 1684, 1804, 3027, 3033, 3036, 3069, 3081, 3084, 3085, 3090, 3099, 3100, 3131, 3133, 3168, 3176, 3193, 3201, 3204, 3218
Zero-point energy: 871 kJ/mol
Entropy at 298.15 K (vibrations below 60 cm^-1 counted as 60): 625.5 J/(mol K)
Rotational constants (GHz): 0.495, 0.091, 0.081

### CP(C)CBc1ccc(C#N)cc1, C10H13BNP

Vibrational wavenumbers, cm⁻¹: 26, 30, 51, 86, 126, 169, 188, 204, 219, 226, 260, 266, 301, 379, 402, 417, 460, 550, 555, 626, 652, 664, 699, 724, 729, 785, 816, 832, 840, 862, 865, 903, 913, 966, 988, 1001, 1005, 1040, 1056, 1092, 1128, 1150, 1200, 1221, 1291, 1313, 1315, 1330, 1335, 1423, 1447, 1464, 1468, 1476, 1480, 1538, 1589, 1650, 2280, 2601, 3020, 3024, 3025, 3086, 3108, 3113, 3126, 3127, 3186, 3187, 3208, 3209
Zero-point energy: 539 kJ/mol
Entropy at 298.15 K (vibrations below 60 cm^-1 counted as 60): 495.1 J/(mol K)
Rotational constants (GHz): 1.998, 0.277, 0.261

### O=C/C(CBr)=N/O, C3H4BrNO2

Vibrational wavenumbers, cm⁻¹: 43, 112, 150, 253, 309, 351, 440, 504, 540, 667, 699, 860, 913, 1010, 1033, 1150, 1245, 1331, 1372, 1430, 1469, 1678, 1757, 3001, 3128, 3205, 3825
Zero-point energy: 194 kJ/mol
Entropy at 298.15 K (vibrations below 60 cm^-1 counted as 60): 370.0 J/(mol K)
Rotational constants (GHz): 2.173, 1.290, 0.871